## Electron affinities of radicals, computed (isolated molecules, 298.15 K, from a machine-learned potential, ±3 kJ/mol)

radical: anion | electron affinity (kJ/mol)
[CH2]S(=O)(=O)c1ccc2nc(CN)[nH]c2c1: [CH2-]S(=O)(=O)c1ccc2nc(CN)[nH]c2c1 | 219.4
CS(=O)(=O)c1ccc2c(c1)[N]C(CN)=N2: CS(=O)(=O)c1ccc2nc(CN)[n-]c2c1 | 369.9
CC[CH]C(=O)N(C)CCc1ccccc1: CC[CH-]C(=O)N(C)CCc1ccccc1 | 152.5
[CH2]C(=O)c1ccc(C=C)o1: C=Cc1ccc(C([CH2-])=O)o1 | 206.3